## Vibrations (calculated, isolated molecules, harmonic)

### CCSC(=O)CC(C)C, C7H14OS

Harmonic vibrations (cm^-1): 30, 53, 78, 98, 162, 200, 231, 257, 270, 278, 335, 381, 386, 419, 509, 577, 691, 755, 767, 839, 893, 935, 971, 983, 995, 1040, 1072, 1088, 1136, 1167, 1204, 1254, 1289, 1307, 1315, 1375, 1385, 1409, 1414, 1425, 1459, 1471, 1492, 1499, 1501, 1510, 1512, 1515, 1737, 3027, 3028, 3034, 3043, 3054, 3070, 3087, 3099, 3106, 3112, 3114, 3117, 3124, 3142
Zero-point energy: 5.444 eV
Entropy at 298.15 K (vibrations below 60 cm^-1 counted as 60): 443.7 J/(mol K)
Rotational constants (GHz): 2.752, 0.680, 0.656

### CCSC(=O)C[C@@H]1CO1, C6H10O2S

Harmonic vibrations (cm^-1): 10, 52, 79, 89, 155, 207, 275, 288, 356, 387, 392, 509, 568, 688, 754, 757, 836, 880, 904, 994, 1002, 1023, 1071, 1087, 1096, 1139, 1161, 1187, 1231, 1287, 1289, 1307, 1328, 1415, 1450, 1460, 1473, 1499, 1510, 1536, 1735, 3045, 3055, 3073, 3114, 3114, 3119, 3126, 3145, 3163, 3212
Zero-point energy: 4.193 eV
Entropy at 298.15 K (vibrations below 60 cm^-1 counted as 60): 424.0 J/(mol K)
Rotational constants (GHz): 3.838, 0.626, 0.592